Tautomers (computed, gas phase, 298.15 K, from a machine-learned potential, ±0.02 eV)

tautomer A	tautomer B	ΔH (A to B) (eV)	ΔG (A to B) (eV)
C#CCOC(O)=C(O)Cl	C#CCOC(=O)C(O)Cl	-1.240	-1.233
C#CCOC(O)C(=O)Cl	C#CCOC(=O)C(O)Cl	-0.396	-0.392
C=C(O)N=c1[nH]c(Br)co1	CC(=O)Nc1nc(Br)co1	-1.294	-1.306
CC(O)=Nc1nc(Br)co1	CC(=O)Nc1nc(Br)co1	-0.056	-0.083
C=C(O)Nc1nc(Br)co1	CC(=O)Nc1nc(Br)co1	-0.845	-0.859
CC(=O)N=c1[nH]c(Br)co1	CC(=O)Nc1nc(Br)co1	-0.228	-0.233
CSCC=CC1=CC=CC(=S)C1	CSCC=Cc1cccc(S)c1	-0.931	-0.940
CC(=O)Oc1cc(N=C(C)O)c(N(C)C)o1	CC(=O)Nc1cc(OC(C)=O)oc1N(C)C	-0.316	-0.381
C=C(O)Nc1cc(OC(=C)O)oc1N(C)C	CC(=O)Nc1cc(OC(C)=O)oc1N(C)C	-2.187	-2.264
C=C(O)Oc1cc(NC(C)=O)c(N(C)C)o1	CC(=O)Nc1cc(OC(C)=O)oc1N(C)C	-1.062	-1.080
C=C(O)Nc1cc(OC(C)=O)oc1N(C)C	CC(=O)Nc1cc(OC(C)=O)oc1N(C)C	-1.030	-1.100
C=C(O)NCSCCO	CC(=O)NCSCCO	-1.069	-1.120
CC(O)=NCSCCO	CC(=O)NCSCCO	-0.589	-0.653